# Acidities of N#CCC(=O)S, calculated (gas phase, 298.15 K, from a machine-learned potential, ±0.4 kcal/mol)

ion formed: atom, deprotonation enthalpy (kcal/mol)
N#CCC(=O)[S-]: S, 321.9
N#C[CH-]C(=O)S: C, 329.6